## Proton affinities of NC(S)C(=O)O (computed, isolated molecules, 298.15 K, ±1.8 kJ/mol)

ion formed: atom; proton affinity (kJ/mol)
[NH3+]C(S)C(=O)O: N; 875.1
NC(S)C(O)=[OH+]: O; 823.8